Bonds broken and formed, calculated (isolated molecules, 298.15 K, bond dissociation enthalpies in kJ/mol, ±2 kJ/mol)

CC(C)(C)CC(=O)SCC(=O)O + Cl → CC(C)(C)CC(=O)SCCl + O=CO
Broken: C-C in CC(C)(C)CC(=O)SCC(=O)O 357.0, Cl-H in Cl 431.1
Formed: C-Cl in CC(C)(C)CC(=O)SCCl 317.0, C-H in O=CO 411.6
ΔH = 788.1 - 728.6 = 59.5 kJ/mol

COc1cnccc1S + Br → CBr + Oc1cnccc1S
Broken: C-O in COc1cnccc1S 253.5, Br-H in Br 364.7
Formed: C-Br in CBr 293.5, O-H in Oc1cnccc1S 348.2
ΔH = 618.2 - 641.7 = -23.5 kJ/mol

FC(F)(F)c1cc(-c2ccccc2)no1 + [H][H] → c1ccccc1 + FC(F)(F)c1ccno1
Broken: C-C in FC(F)(F)c1cc(-c2ccccc2)no1 520.5, H-H in [H][H] 435.4
Formed: C-H in c1ccccc1 471.0, C-H in FC(F)(F)c1ccno1 493.4
ΔH = 955.9 - 964.4 = -8.5 kJ/mol

Nc1ccc(CS)cc1 + Cl → Nc1ccc(CCl)cc1 + S
Broken: C-S in Nc1ccc(CS)cc1 257.7, Cl-H in Cl 431.1
Formed: C-Cl in Nc1ccc(CCl)cc1 298.6, S-H in S 380.5
ΔH = 688.8 - 679.1 = 9.7 kJ/mol

CC(=O)OCC(=O)Nc1cccc(C(F)(F)F)c1 + [H][H] → COC(C)=O + O=CNc1cccc(C(F)(F)F)c1
Broken: C-C in CC(=O)OCC(=O)Nc1cccc(C(F)(F)F)c1 362.7, H-H in [H][H] 435.4
Formed: C-H in COC(C)=O 415.7, C-H in O=CNc1cccc(C(F)(F)F)c1 394.5
ΔH = 798.1 - 810.2 = -12.1 kJ/mol

N#CC(O)C(=O)OCBr + F → N#CC(O)C(=O)F + OCBr
Broken: C-O in N#CC(O)C(=O)OCBr 409.9, F-H in F 570.3
Formed: C-F in N#CC(O)C(=O)F 502.5, O-H in OCBr 439.5
ΔH = 980.2 - 942.0 = 38.2 kJ/mol